Enthalpies of homolysis of NC(=O)c1cnc(-c2ccccc2)cn1, computed (isolated molecules, 298.15 K, machine-learned potential, ±0.6 kcal/mol):

bond: radicals formed | enthalpy of homolysis (kcal/mol)
- N-H: [NH]C(=O)c1cnc(-c2ccccc2)cn1 + [H] (hydrogen atom) | 116.5
- C-C: NC(=O)c1cn[c]cn1 + [c]1ccccc1 (phenyl radical) | 115.2
- C-H: NC(=O)c1cnc(-c2[c]cccc2)cn1 + [H] (hydrogen atom) | 114.3
- C-H: NC(=O)c1cnc(-c2cc[c]cc2)cn1 + [H] (hydrogen atom) | 113.0
- C-H: NC(=O)c1cnc(-c2c[c]ccc2)cn1 + [H] (hydrogen atom) | 112.8
- C-H: NC(=O)c1[c]nc(-c2ccccc2)cn1 + [H] (hydrogen atom) | 109.4
- C-H: NC(=O)c1cnc(-c2ccccc2)[c]n1 + [H] (hydrogen atom) | 106.1
- C-N: [NH2] (amino radical) + O=[C]c1cnc(-c2ccccc2)cn1 | 104.5
- C-C: N[C]=O + [c]1cnc(-c2ccccc2)cn1 | 99.7